**Proton affinities (computed, gas phase, 298.15 K, from a machine-learned potential, ±0.5 kcal/mol)**

**CC1CCCC(N(C)C)N1**

ion formed,atom,proton affinity (kcal/mol)
CC1CCCC([NH+](C)C)N1,N,233.3
CC1CCCC(N(C)C)[NH2+]1,N,233.0

**C=C(C)c1cccnc1**

ion formed,atom,proton affinity (kcal/mol)
C=C(C)c1ccc[nH+]c1,N,225.8

**NC(=O)c1ccc2ccc(C(N)=O)nc2c1**

ion formed,atom,proton affinity (kcal/mol)
NC(=O)c1ccc2ccc(C(N)=O)[nH+]c2c1,N,222.5
NC(=O)c1ccc2ccc(C(N)=[OH+])nc2c1,O,214.9
NC(=O)c1ccc2ccc(C(N)=[OH+])cc2n1,O,210.7

**NCNc1nn[nH]n1**

ion formed,atom,proton affinity (kcal/mol)
[NH3+]CNc1nn[nH]n1,N,220.6
NCNc1n[nH]n[nH+]1,N,218.0
NCNc1nn[nH][nH+]1,N,207.0
NC[NH2+]c1nn[nH]n1,N,206.9
NCNc1n[nH][nH+]n1,N,195.7

**CN(C)c1cnc(C(N)=O)cn1**

ion formed,atom,proton affinity (kcal/mol)
CN(C)c1c[nH+]c(C(N)=O)cn1,N,222.6
CN(C)c1cnc(C(N)=O)c[nH+]1,N,220.8
C[NH+](C)c1cnc(C(N)=O)cn1,N,212.5

**CC(=O)C1CCCC(CN)N1**

ion formed,atom,proton affinity (kcal/mol)
CC(=O)C1CCCC(CN)[NH2+]1,N,236.8